## Calculated electron affinities of radicals (gas phase, 298.15 K, ±2 kJ/mol)

radical,anion,electron affinity (kJ/mol)
C#CCNC(=O)[CH]C=C,C#CCNC(=O)[CH-]C=C,157.7
[O]N=Cc1cn[nH]n1,[O-]N=Cc1cn[nH]n1,191.0
C#CC[N]C(=O)CC=C,C#CC[N-]C(=O)CC=C,296.4
[C]#CCNC(=O)CC=C,[C-]#CCNC(=O)CC=C,325.3
ON=CC1=N[N]N=C1,ON=Cc1cn[n-]n1,374.5